Computed deprotonation enthalpies of C#CCC(C)(C)C(C)C (isolated molecules, 298.15 K, machine-learned potential, ±0.5 kcal/mol)

{"ion_formed": "[C-]#CCC(C)(C)C(C)C", "atom": "C", "deprotonation_enthalpy_kcal_per_mol": 378.1}